Enthalpies of isomers, computed (isolated molecules, 298.15 K)

C9H8N2O2S2 (±3 kJ/mol):

| isomer | ΔH relative to the lowest isomer listed (kJ/mol) |
| --- | --- |
| COC(=O)c1c(SC)ccc2nsnc12 | 0.0 |
| O=S(=O)(Nc1cccs1)c1ccccn1 | 62.8 |

C8H15NO3S (±1 kJ/mol):

| isomer | ΔH relative to the lowest isomer listed (kJ/mol) |
| --- | --- |
| CN(C)[C@@H]1CC[C@H](S(C)(=O)=O)C1=O | 0.0 |
| CN(C)[C@@H]1CC[C@@H](S(C)(=O)=O)C1=O | 2.0 |